Bonds broken and formed, computed (gas phase, 298.15 K, bond dissociation enthalpies in kJ/mol, ±2 kJ/mol):

CC(=CO)CC(=O)O + F → CF + O=C(O)CC=CO
Broken: C-C in CC(=CO)CC(=O)O 425.5, F-H in F 570.3
Formed: C-F in CF 461.5, C-H in O=C(O)CC=CO 467.1
ΔH = 995.8 - 928.6 = 67.2 kJ/mol